# Bonds broken and formed (computed, isolated molecules, 298.15 K, bond dissociation enthalpies in kcal/mol, ±0.5 kcal/mol)

CS(=O)C(=O)C=CCO + N → CS(N)=O + O=CC=CCO: ΔH 3.5 kcal/mol
  broken: S-C in CS(=O)C(=O)C=CCO 45.9, N-H in N 107.2
  formed: S-N in CS(N)=O 59.2, C-H in O=CC=CCO 90.4

CS(=O)C(O)C=CC(=O)Br + N → CS(=O)C(O)C=CC(N)=O + Br: ΔH -11.4 kcal/mol
  broken: C-Br in CS(=O)C(O)C=CC(=O)Br 69.1, N-H in N 107.2
  formed: C-N in CS(=O)C(O)C=CC(N)=O 100.5, Br-H in Br 87.2